Enthalpies of isomers of C14H16N4O3S2, computed (isolated molecules, 298.15 K, ±1.4 kJ/mol):

isomer: enthalpy above the lowest of these (kJ/mol)
- O=S(=O)(N[C@H]1C[C@H]2CCCS[C@@H]2O1)c1cccc2nncnc12: 11.6
- O=S(=O)(N[C@H]1C[C@@H]2CCCS[C@H]2O1)c1cccc2nncnc12: 5.8
- O=S(=O)(N[C@H]1C[C@@H]2CCCS[C@@H]2O1)c1cccc2nncnc12: 5.1
- O=S(=O)(N[C@H]1C[C@H]2CCCS[C@H]2O1)c1cccc2nncnc12: 0.0